# Calculated conformers (gas phase, atoms numbered as in the SMILES, hydrogens last, ±0.1 kcal/mol)

## N#CNC(N)=S

conformer: shape | relative energy (kcal/mol)
- 1: C2-N3-C4-N5 -1°; N3-C4-N5-H8 180° | 0.00
- 2: C2-N3-C4-N5 -179°; N3-C4-N5-H8 -26° | 5.26

## N#Cc1ccc(NC(=S)NC2CC2)cc1

- 1: C5-C6-N7-C8 -37°; C6-N7-C8-S9 2°; N7-C8-N10-C11 -11°; C8-N10-C11-C12 80° | 0.00
- 2: C5-C6-N7-C8 -4°; C6-N7-C8-S9 0°; N7-C8-N10-C11 11°; C8-N10-C11-C12 -78° | 0.10
- 3: C5-C6-N7-C8 -39°; C6-N7-C8-S9 173°; N7-C8-N10-C11 -175°; C8-N10-C11-C12 -85° | 0.73
- 4: C5-C6-N7-C8 41°; C6-N7-C8-S9 -174°; N7-C8-N10-C11 -179°; C8-N10-C11-C12 -150° | 1.24
- 5: C5-C6-N7-C8 -161°; C6-N7-C8-S9 -146°; N7-C8-N10-C11 24°; C8-N10-C11-C12 114° | 1.59